**Bond lengths and angles, computed (gas phase, atoms numbered as in the SMILES, hydrogens last)**

**CSN(C(=O)O)[C@@H]1CO1**

bond   length (Å)
C1-S2  1.797
S2-N3  1.695
N3-C4  1.380
C4=O5  1.208
C4-O6  1.344
N3-C7  1.435
C7-C8  1.453
C8-O9  1.445
O9-C7  1.415

angle     value (degrees)
C1-S2-N3  101.3
S2-N3-C4  122.8
S2-N3-C7  120.0
C4-N3-C7  116.4
N3-C4-O5  124.5
N3-C4-O6  112.4
O5-C4-O6  123.2
N3-C7-C8  122.4
N3-C7-O9  116.5
C8-C7-O9  60.5
C7-C8-O9  58.5
C8-O9-C7  61.1

**CSN(C(=O)O)N(C)C**

bond   length (Å)
C1-S2  1.800
S2-N3  1.690
N3-C4  1.401
C4=O5  1.199
C4-O6  1.336
N3-N7  1.415
N7-C8  1.459
N7-C9  1.460

angle     value (degrees)
C1-S2-N3  102.2
S2-N3-C4  120.3
S2-N3-N7  122.3
C4-N3-N7  116.8
N3-C4-O5  123.0
N3-C4-O6  113.0
O5-C4-O6  124.0
N3-N7-C8  111.4
N3-N7-C9  110.4
C8-N7-C9  111.6

**CSN(C(=O)O)[S@@](C)=O**

bond   length (Å)
C1-S2  1.796
S2-N3  1.688
N3-C4  1.377
C4=O5  1.208
C4-O6  1.342
N3-S7  1.756
S7-C8  1.789
S7=O9  1.464

angle     value (degrees)
C1-S2-N3  101.3
S2-N3-C4  125.4
S2-N3-S7  119.3
C4-N3-S7  115.2
N3-C4-O5  123.0
N3-C4-O6  112.9
O5-C4-O6  124.1
N3-S7-C8  96.1
N3-S7-O9  104.9
C8-S7-O9  105.8